Reaction enthalpies from bond strengths, calculated (isolated molecules, 298.15 K, bond dissociation enthalpies in kcal/mol, from a machine-learned potential, ±0.5 kcal/mol)

C=CCOCOC + S -> COCOCS + C=C; broken C-C in C=CCOCOC 97.5, S-H in S 90.9; formed C-S in COCOCS 73.1, C-H in C=C 110.5; ΔH 188.4 - 183.6 = 4.8 kcal/mol